## Conformers of C=C/C=C(\C=O)COC (calculated, isolated molecules, atoms numbered as in the SMILES, hydrogens last, ±0.004 eV)

conformer: shape | relative energy (eV)
- 1: C1-C2-C3-C4 -180°; C3-C4-C5-O6 -180°; C3-C4-C7-O8 0°; C4-C7-O8-C9 -180° | 0.000
- 2: C1-C2-C3-C4 -180°; C3-C4-C5-O6 -179°; C3-C4-C7-O8 -11°; C4-C7-O8-C9 -83° | 0.042
- 3: C1-C2-C3-C4 -180°; C3-C4-C5-O6 -173°; C3-C4-C7-O8 -100°; C4-C7-O8-C9 -168° | 0.084
- 4: C1-C2-C3-C4 179°; C3-C4-C5-O6 179°; C3-C4-C7-O8 -76°; C4-C7-O8-C9 -69° | 0.092
- 5: C1-C2-C3-C4 45°; C3-C4-C5-O6 -173°; C3-C4-C7-O8 2°; C4-C7-O8-C9 180° | 0.122